# Proton affinities of c1ccc(CSc2ccccn2)cc1 (calculated, gas phase, 298.15 K, ±0.6 kcal/mol)

{"ion_formed": "c1ccc(CSc2cccc[nH+]2)cc1", "atom": "N", "proton_affinity_kcal_per_mol": 229.5}
{"ion_formed": "c1ccc(C[SH+]c2ccccn2)cc1", "atom": "S", "proton_affinity_kcal_per_mol": 204.7}